Relaxed molecules, calculated positions (Å). Atoms in the order of the SMILES, hydrogens last

{"atoms": ["C", "C", "O", "C", "N", "C", "O", "C", "C", "C", "C", "C", "O", "H", "H", "H", "H", "H", "H", "H", "H", "H", "H", "H"],
 "positions": [[-0.425, 2.028, 0.383], [-0.088, 1.137, 1.543], [0.772, 1.4, 2.352], [-0.937, -0.118, 1.735], [-1.314, -0.81, 0.524], [-2.522, -0.572, -0.047], [-3.341, 0.22, 0.374], [-0.356, -1.717, -0.084], [0.792, -1.015, -0.717], [2.054, -0.734, -0.308], [2.643, 0.065, -1.339], [1.692, 0.205, -2.293], [0.552, -0.447, -1.933], [0.101, 2.971, 0.488], [-0.127, 1.549, -0.551], [-1.503, 2.185, 0.333], [-0.393, -0.793, 2.395], [-1.859, 0.2, 2.226], [-2.692, -1.182, -0.945], [-0.882, -2.312, -0.83], [0.026, -2.395, 0.679], [2.503, -1.04, 0.622], [3.636, 0.476, -1.364], [1.667, 0.702, -3.245]]}

Bonds of each atom but hydrogen, with their lengths:
C1: C2 1.501, H14 1.085, H15 1.091, H16 1.091
C2: C1 1.501, O3 1.210, C4 1.527
O3: C2 1.210
C4: C2 1.527, N5 1.445, H17 1.090, H18 1.092
N5: C4 1.445, C6 1.357, C8 1.453
C6: N5 1.357, O7 1.215, H19 1.099
O7: C6 1.215
C8: N5 1.453, C9 1.487, H20 1.090, H21 1.090
C9: C8 1.487, C10 1.356, O13 1.363
C10: C9 1.356, C11 1.431, H22 1.077
C11: C10 1.431, C12 1.354, H23 1.075
C12: C11 1.354, O13 1.362, H24 1.074
O13: C9 1.363, C12 1.362

Double bonds: C2=O3, C6=O7
Aromatic bonds: C9:C10, C9:O13, C10:C11, C11:C12, C12:O13

SMILES: CC(=O)CN(C=O)Cc1ccco1

---

{"atoms": ["S", "C", "C", "C", "C", "C", "C", "C", "O", "H", "H", "H", "H", "H", "H", "H", "H"],
 "positions": [[-2.74, -0.371, 1.717], [-2.083, -1.031, 0.148], [-0.818, -1.796, 0.343], [0.433, -1.341, 0.171], [0.869, -0.016, -0.205], [2.113, 0.452, -0.513], [1.972, 1.849, -0.773], [0.659, 2.131, -0.599], [-0.032, 1.011, -0.252], [-1.693, 0.42, 1.975], [-2.87, -1.691, -0.212], [-1.967, -0.214, -0.555], [-0.93, -2.817, 0.686], [1.252, -2.027, 0.344], [3.013, -0.135, -0.55], [2.742, 2.548, -1.049], [0.08, 3.032, -0.675]]}

Bonds of each atom but hydrogen, with their lengths:
S1: C2 1.825, H10 1.337
C2: S1 1.825, C3 1.491, H11 1.088, H12 1.084
C3: C2 1.491, C4 1.342, H13 1.083
C4: C3 1.342, C5 1.445, H14 1.082
C5: C4 1.445, C6 1.364, O9 1.367
C6: C5 1.364, C7 1.428, H15 1.075
C7: C6 1.428, C8 1.354, H16 1.076
C8: C7 1.354, O9 1.361, H17 1.074
O9: C5 1.367, C8 1.361

Double bond: C3=C4
Aromatic bonds: C5:C6, C5:O9, C6:C7, C7:C8, C8:O9

C3=C4 Z: C2 and C5 on the same side

SMILES: SC/C=C\c1ccco1